Calculated conformers of COC(=O)c1ccc2nc(C)[nH]c2c1 (gas phase, atoms numbered as in the SMILES, hydrogens last, ±0.1 kcal/mol):

conformer: shape | ΔE (kcal/mol)
1: C1-O2-C3-O4 0°; O2-C3-C5-C6 0° | 0.00
2: C1-O2-C3-O4 0°; O2-C3-C5-C6 180° | 0.29
3: C1-O2-C3-O4 0°; O2-C3-C5-C6 0° | 0.45